Geometry, computed (isolated molecules, Å, at the energy minimum):

26
C7H16OSSi
H -0.0689 -2.3212 0.8616
H -1.9432 0.0878 -1.3451
C -0.2601 -1.4958 0.1772
C -0.5075 1.3760 -0.4084
H 1.6037 1.2571 -0.8193
H -4.4562 0.5759 0.2121
C -1.7505 0.4827 -0.3393
Si -3.2680 1.4536 0.1788
H -2.3623 -1.3678 0.6184
O 2.4579 -2.7458 0.5443
H 0.6144 0.2146 -1.8345
H 3.5958 -0.2787 1.1224
H 4.6155 -0.9849 -0.1577
H 3.6152 0.4397 -0.5269
H -0.6631 2.1955 -1.1126
H -0.4267 -1.9275 -0.8153
C 0.7405 0.5905 -0.8147
S 2.3683 -1.6132 -0.4113
C -1.4956 -0.7047 0.5963
H -3.0522 2.0137 1.5308
C 3.6787 -0.4767 0.0552
H 1.2086 -0.2440 1.1339
H -3.5175 2.5673 -0.7605
H -1.3549 -0.3366 1.6181
C 0.9643 -0.5892 0.1236
H -0.3363 1.8316 0.5727

Structure: C[S@@](=O)[C@H]1CC[C@H]([SiH3])CC1